Bonds broken and formed (calculated, gas phase, 298.15 K, bond dissociation enthalpies in kcal/mol, machine-learned potential, ±0.5 kcal/mol):

C=CCC(O)C(=O)CO + CCl -> C=CCC + O=C(CO)C(O)Cl
Broken: C-C in C=CCC(O)C(=O)CO 58.0, C-Cl in CCl 83.6
Formed: C-C in C=CCC 75.0, C-Cl in O=C(CO)C(O)Cl 66.3
ΔH = 141.6 - 141.3 = 0.3 kcal/mol

CC(C)C(O)C(=O)CO + BrBr -> O=C(CO)C(O)Br + CC(C)Br
Broken: C-C in CC(C)C(O)C(=O)CO 71.0, Br-Br in BrBr 46.0
Formed: C-Br in O=C(CO)C(O)Br 52.7, C-Br in CC(C)Br 71.2
ΔH = 117.0 - 123.9 = -6.9 kcal/mol

CC(O)C(=O)CO + [H][H] -> O=CCO + CCO
Broken: C-C in CC(O)C(=O)CO 83.1, H-H in [H][H] 104.1
Formed: C-H in O=CCO 91.5, C-H in CCO 94.7
ΔH = 187.2 - 186.2 = 1.0 kcal/mol

COc1ccc(C(O)C(=O)CO)cc1 + CCl -> COc1ccc(C(C)O)cc1 + O=C(Cl)CO
Broken: C-C in COc1ccc(C(O)C(=O)CO)cc1 72.7, C-Cl in CCl 83.6
Formed: C-C in COc1ccc(C(C)O)cc1 76.3, C-Cl in O=C(Cl)CO 84.8
ΔH = 156.3 - 161.1 = -4.8 kcal/mol